Distorted molecules, calculated forces (eV/Å, ±0.009) and positions (Å). Atoms in the order of the SMILES, hydrogens last

C#CC/C=N/OC(=O)CF

Energy above the relaxed shape: 8.777 eV

| atom | Fx (eV/Å) | Fy (eV/Å) | Fz (eV/Å) | x (Å) | y (Å) | z (Å) |
| --- | --- | --- | --- | --- | --- | --- |
| C1 | -2.410 | -1.934 | -3.673 | 3.289 | 2.152 | -0.064 |
| C2 | 5.824 | 6.479 | 6.023 | 2.487 | 1.426 | -0.817 |
| C3 | -4.771 | 1.296 | 4.998 | 1.353 | 0.865 | -1.430 |
| C4 | 0.134 | 0.780 | 1.163 | 0.975 | -0.364 | -0.534 |
| N5 | 2.310 | 4.155 | -4.478 | -0.205 | -0.432 | 0.011 |
| O6 | -3.708 | -3.548 | 3.671 | -0.401 | -1.530 | 0.620 |
| C7 | 14.250 | -21.798 | 6.187 | -1.774 | -1.557 | 1.080 |
| O8 | 1.569 | 7.001 | -4.380 | -2.045 | -2.747 | 1.794 |
| C9 | 7.758 | 16.529 | -12.158 | -2.580 | -0.672 | 0.961 |
| F10 | -21.635 | -3.546 | 9.135 | -3.587 | -0.929 | 1.324 |
| H11 | -1.951 | -2.254 | -0.650 | 4.100 | 2.940 | 0.233 |
| H12 | 1.972 | -2.147 | 0.817 | 0.482 | 1.660 | -1.690 |
| H13 | 1.754 | -2.736 | -6.272 | 1.801 | 0.533 | -2.205 |
| H14 | -1.519 | 0.753 | -1.393 | 1.833 | -1.008 | -0.083 |
| H15 | 1.336 | 0.737 | 1.098 | -2.723 | -0.610 | -0.241 |
| H16 | -0.915 | 0.234 | -0.088 | -2.038 | 0.275 | 1.233 |

C#CCC[C@@H](COC)N=O

Energy above the relaxed shape: 0.572 eV

| atom | Fx (eV/Å) | Fy (eV/Å) | Fz (eV/Å) | x (Å) | y (Å) | z (Å) |
| --- | --- | --- | --- | --- | --- | --- |
| C1 | 0.056 | -0.029 | 0.005 | -3.193 | -0.405 | -1.974 |
| C2 | -0.046 | 0.025 | -0.007 | -2.130 | -0.970 | -1.928 |
| C3 | -0.020 | -0.066 | -0.015 | -0.834 | -1.640 | -1.832 |
| C4 | -0.048 | -0.011 | -0.142 | -0.153 | -1.392 | -0.484 |
| C5 | -0.597 | -0.165 | 1.151 | 0.210 | 0.071 | -0.255 |
| C6 | 6.743 | 2.612 | -6.269 | 0.612 | 0.261 | 1.238 |
| O7 | -0.750 | -1.129 | 0.554 | 0.956 | 1.674 | 1.311 |
| C8 | 0.014 | 0.107 | 0.037 | 1.502 | 1.959 | 2.579 |
| N9 | 0.163 | -0.007 | 0.456 | 1.352 | 0.370 | -1.165 |
| O10 | -0.088 | -0.042 | 0.077 | 1.069 | 1.106 | -2.076 |
| H11 | -0.018 | 0.006 | 0.000 | -4.128 | 0.094 | -2.030 |
| H12 | -0.006 | 0.000 | -0.015 | -0.976 | -2.712 | -1.971 |
| H13 | 0.007 | 0.003 | 0.004 | -0.195 | -1.298 | -2.647 |
| H14 | 0.004 | -0.004 | -0.003 | 0.755 | -1.994 | -0.423 |
| H15 | 0.008 | -0.003 | -0.035 | -0.818 | -1.714 | 0.319 |
| H16 | -0.004 | -0.005 | -0.087 | -0.620 | 0.737 | -0.495 |
| H17 | -4.076 | -1.605 | 3.842 | -0.055 | -0.040 | 1.869 |
| H18 | -1.391 | 0.238 | 0.389 | 1.619 | -0.281 | 1.322 |
| H19 | 0.022 | 0.028 | 0.031 | 1.658 | 3.032 | 2.629 |
| H20 | -0.005 | -0.004 | 0.005 | 2.458 | 1.446 | 2.720 |
| H21 | 0.033 | 0.052 | 0.024 | 0.819 | 1.655 | 3.378 |

N#Cc1ccc(/C=C/C=C/C=C/CF)cc1

Energy above the relaxed shape: 8.599 eV

| atom | Fx (eV/Å) | Fy (eV/Å) | Fz (eV/Å) | x (Å) | y (Å) | z (Å) |
| --- | --- | --- | --- | --- | --- | --- |
| N1 | 6.677 | 0.199 | -0.544 | -6.915 | 2.373 | 1.725 |
| C2 | -9.553 | -0.104 | 0.908 | -5.686 | 2.324 | 1.534 |
| C3 | 3.095 | 2.596 | -0.490 | -4.496 | 1.919 | 0.992 |
| C4 | -3.544 | -0.381 | -0.569 | -3.779 | 2.939 | 0.213 |
| C5 | -6.882 | -12.205 | 10.160 | -2.573 | 2.620 | -0.331 |
| C6 | 0.728 | 1.268 | 2.033 | -2.025 | 1.279 | -0.020 |
| C7 | -7.345 | 2.125 | 1.882 | -0.502 | 1.061 | -0.543 |
| C8 | 5.306 | -5.912 | 2.028 | 0.054 | 0.023 | -0.087 |
| C9 | -6.216 | 8.105 | -2.692 | 1.500 | -0.310 | -0.431 |
| C10 | 6.315 | -2.019 | -3.023 | 2.167 | -1.281 | -0.011 |
| C11 | 4.877 | -6.205 | 1.340 | 3.486 | -1.436 | -0.736 |
| C12 | -3.582 | 5.876 | -0.282 | 4.337 | -2.705 | -0.398 |
| C13 | -2.237 | -3.282 | -3.614 | 5.728 | -2.804 | -0.962 |
| F14 | -1.279 | -0.134 | 1.274 | 6.176 | -1.963 | -2.014 |
| C15 | 3.678 | 6.490 | -8.377 | -2.715 | 0.397 | 1.140 |
| C16 | -5.031 | 0.406 | 0.572 | -3.859 | 0.788 | 1.546 |
| H17 | 1.340 | -1.450 | 1.466 | -4.411 | 3.812 | -0.243 |
| H18 | 8.631 | 8.531 | -9.930 | -2.064 | 3.044 | -0.874 |
| H19 | 0.891 | 0.981 | -1.270 | -0.073 | 1.916 | -0.945 |
| H20 | -0.815 | 1.091 | -0.934 | -0.279 | -0.774 | 0.629 |
| H21 | 0.833 | -2.143 | 1.454 | 1.751 | 0.557 | -1.188 |
| H22 | -0.922 | -1.856 | 1.789 | 1.814 | -2.135 | 0.415 |
| H23 | -2.277 | 0.505 | 1.596 | 4.137 | -0.986 | -1.588 |
| H24 | 1.296 | 0.589 | -1.095 | 3.875 | -3.393 | 0.377 |
| H25 | 2.544 | 0.578 | 2.989 | 6.513 | -2.949 | -0.355 |
| H26 | -0.122 | 1.048 | -0.115 | 5.737 | -3.856 | -1.408 |
| H27 | 3.815 | -5.400 | 2.758 | -2.151 | -0.240 | 1.548 |
| H28 | -0.222 | 0.696 | 0.690 | -4.425 | 0.051 | 2.107 |